**Computed enthalpies of isomers (isolated molecules, 298.15 K)**

C6H8N2O3S (±0.5 kcal/mol):

isomer                           relative enthalpy (kcal/mol)
CS(=O)(=O)c1ccc(C(N)=O)[nH]1     0.0
NS(=O)(=O)c1ccc(NO)cc1           43.6
CS(=O)(=O)N1C[C@@H](C#N)CC1=O    10.6
NS(=O)(=O)c1cccc(NO)c1           44.1
CS(=O)(=O)[C@@H]1CC(=O)N(C#N)C1  19.0
CC(=O)c1cc(S(C)(=O)=O)n[nH]1     24.8

C14H18ClF2NO2SSi (±0.3 kcal/mol):

isomer                                        relative enthalpy (kcal/mol)
Cc1ccc(Cl)c(C(=O)CC(F)F)c1[Si](C)(C)CS/C=N/O  0.0
Cc1ccc(Cl)c(C(=O)CC(F)F)c1[Si](C)(C)CS/C=N\O  0.8

C5H6F2OS (±0.4 kcal/mol):

isomer                     relative enthalpy (kcal/mol)
C[S@@](=O)C1=C[C@H]1C(F)F  54.4
O=C[C@@H](S)/C=C/C(F)F     0.0
FC(F)CC(=S)[C@@H]1CO1      18.0

C16H14N2 (±0.8 kcal/mol):

isomer                           relative enthalpy (kcal/mol)
NCc1ccc2ccc(-c3ccccc3)cc2n1      8.4
N#CC/C=C/c1cccc(-c2ccc(N)cc2)c1  25.5
c1ccc(CCc2cccc3ccncc23)nc1       13.3
Nc1ccc2ccc(Cc3ccccc3)cc2n1       0.0

C13H19FN4O2S (±0.3 kcal/mol):

isomer                                                   relative enthalpy (kcal/mol)
COC(=O)[C@@H]1CC[C@H]2CCCC[C@@](F)(Sc3nnn[nH]3)[C@@H]21  5.3
COC(=O)[C@@H]1CC[C@@H]2CCCC[C@](F)(Sc3nnn[nH]3)[C@H]21   0.0
COC(=O)[C@@H]1CC[C@@H]2CCCC[C@](F)(Sc3nnn[nH]3)[C@@H]21  8.3
COC(=O)[C@@H]1CC[C@@H]2CCCC[C@@](F)(Sc3nnn[nH]3)[C@H]21  3.7

C17H26ClNO4S (±1 kcal/mol):

isomer                                                                 relative enthalpy (kcal/mol)
NC(=O)[C@@H]1C[C@@H](OCC(=O)[C@H]2CCOCSC2)[C@@H]2CC[C@H](Cl)C[C@@H]21  0.0
CC(C)(C)CO[C@@H]1CCC[C@@](Cl)(S(C)(=O)=O)[C@H]1Oc1ccccn1               6.6

C5H9F2NO2 (±0.2 kcal/mol):

isomer             relative enthalpy (kcal/mol)
CO/C(CC(F)F)=N\CO  3.9
CO/C(CC(F)F)=N/CO  0.0

C6H14NOP (±0.19 kcal/mol):

isomer                     relative enthalpy (kcal/mol)
CN(C)[C@@H]1O[C@@H]1P(C)C  1.3
CN(C)[C@@H]1O[C@H]1P(C)C   0.0